# Calculated conformers of C1NC[C@@H]2COCS[C@H]2N1 (isolated molecules, atoms numbered as in the SMILES, hydrogens last, ±0.1 kcal/mol)

conformer  shape                                                                                ΔE (kcal/mol)
1          C5 on C4 equatorial; S8 on C9 equatorial; C3 on C4 equatorial; N10 on C9 equatorial  0.00
2          differs in other angles                                                              4.06
3          differs in other angles                                                              5.64
4          differs in other angles                                                              6.46